Conformers, computed (isolated molecules, atoms numbered as in the SMILES, hydrogens last, ±0.004 eV):

O=S(=O)(N[C@H]1CCC[C@H]2CCCN[C@H]2CN1)[C@H]1CCSC1

conformer: shape | energy above the lowest (eV)
1: O1-S2-N4-C5 153°; S2-N4-C5-C6 161°; O1-S2-C17-C18 -68°; C8 on C9 axial; C15 on C14 equatorial; hydrogen bond N16-H···O3 2.27 Å | 0.000
2: O1-S2-N4-C5 141°; S2-N4-C5-C6 162°; O1-S2-C17-C18 175°; C8 on C9 axial; C15 on C14 equatorial | 0.011
3: O1-S2-N4-C5 -9°; S2-N4-C5-C6 81°; O1-S2-C17-C18 56°; C8 on C9 equatorial; C15 on C14 axial | 0.052
4: O1-S2-N4-C5 -9°; S2-N4-C5-C6 81°; O1-S2-C17-C18 -64°; C8 on C9 equatorial; C15 on C14 axial | 0.062
5: O1-S2-N4-C5 -11°; S2-N4-C5-C6 83°; O1-S2-C17-C18 58°; C8 on C9 axial; C15 on C14 equatorial | 0.079

O=S(=O)(N[C@H]1CCC[C@H]2CCCN[C@H]2CN1)[C@@H]1CCSC1

1: O1-S2-N4-C5 -150°; S2-N4-C5-C6 80°; O1-S2-C17-C18 -55°; C8 on C9 axial; C15 on C14 equatorial | 0.000
2: O1-S2-N4-C5 9°; S2-N4-C5-C6 72°; O1-S2-C17-C18 179°; C8 on C9 axial; C15 on C14 equatorial | 0.121
3: O1-S2-N4-C5 11°; S2-N4-C5-C6 73°; O1-S2-C17-C18 -179°; C8 on C9 axial; C15 on C14 equatorial | 0.122
4: O1-S2-N4-C5 -14°; S2-N4-C5-C6 83°; O1-S2-C17-C18 63°; C8 on C9 axial; C15 on C14 equatorial | 0.154
5: O1-S2-N4-C5 -48°; S2-N4-C5-C6 126°; O1-S2-C17-C18 -63°; C8 on C9 axial; C15 on C14 equatorial | 0.207